Bond dissociation enthalpies, computed (gas phase, 298.15 K, ±0.6 kcal/mol):

CP(CNC(=O)Nc1ccccc1)c1ncc[nH]1:

bond: radicals formed; bond dissociation enthalpy (kcal/mol)
C-H: CP(CNC(=O)Nc1ccccc1)c1nc[c][nH]1 + hydrogen atom ([H]); 120.8
C-H: CP(CNC(=O)Nc1ccccc1)c1n[c]c[nH]1 + hydrogen atom ([H]); 117.5
C-H: CP(CNC(=O)Nc1[c]cccc1)c1ncc[nH]1 + hydrogen atom ([H]); 113.5
C-H: CP(CNC(=O)Nc1cc[c]cc1)c1ncc[nH]1 + hydrogen atom ([H]); 113.4
C-H: CP(CNC(=O)Nc1c[c]ccc1)c1ncc[nH]1 + hydrogen atom ([H]); 112.3
C-N: CP(CNC([NH])=O)c1ncc[nH]1 + phenyl radical ([c]1ccccc1); 105.8
C-H: [CH2]P(CNC(=O)Nc1ccccc1)c1ncc[nH]1 + hydrogen atom ([H]); 99.0
N-H: CP(C[N]C(=O)Nc1ccccc1)c1ncc[nH]1 + hydrogen atom ([H]); 98.3
C-P: C[P]CNC(=O)Nc1ccccc1 + [c]1ncc[nH]1; 98.1
N-H: CP(CNC(=O)Nc1ccccc1)C1=NC=C[N]1 + hydrogen atom ([H]); 94.8
C-N: CP(C[NH])c1ncc[nH]1 + O=[C]Nc1ccccc1; 94.7
N-H: CP(CNC(=O)[N]c1ccccc1)c1ncc[nH]1 + hydrogen atom ([H]); 92.7
C-N: [CH2]P(C)c1ncc[nH]1 + [NH]C(=O)Nc1ccccc1; 90.5
C-H: CP([CH]NC(=O)Nc1ccccc1)c1ncc[nH]1 + hydrogen atom ([H]); 89.3
C-N: CP(CN[C]=O)c1ncc[nH]1 + [NH]c1ccccc1; 82.0
C-P: methyl radical ([CH3]) + O=C(NC[P]c1ncc[nH]1)Nc1ccccc1; 72.8
C-P: C[P]c1ncc[nH]1 + [CH2]NC(=O)Nc1ccccc1; 67.4

C=CC(CC)NC=COC(F)(F)F:

C-F: C=CC(CC)NC=CO[C](F)F + fluorine atom ([F]); 128.2
C-H: C=CC(CC)NC=[C]OC(F)(F)F + hydrogen atom ([H]); 115.3
C-H: [CH]=CC(CC)NC=COC(F)(F)F + hydrogen atom ([H]); 111.4
C-O: [CH]=CNC(C=C)CC + [O]C(F)(F)F; 111.0
C-H: C=CC(CC)N[C]=COC(F)(F)F + hydrogen atom ([H]); 108.0
C-H: C=[C]C(CC)NC=COC(F)(F)F + hydrogen atom ([H]); 108.0
C-N: C=CC([NH])CC + [CH]=COC(F)(F)F; 103.4
C-H: [CH2]CC(C=C)NC=COC(F)(F)F + hydrogen atom ([H]); 101.4
C-H: C=CC([CH]C)NC=COC(F)(F)F + hydrogen atom ([H]); 99.1
C-C: vinyl radical ([CH]=C) + CC[CH]NC=COC(F)(F)F; 93.0
C-C: [CH2]C(C=C)NC=COC(F)(F)F + methyl radical ([CH3]); 90.8
N-H: C=CC(CC)[N]C=COC(F)(F)F + hydrogen atom ([H]); 84.6
C-H: C=C[C](CC)NC=COC(F)(F)F + hydrogen atom ([H]); 79.8
C-C: C=C[CH]NC=COC(F)(F)F + ethyl radical ([CH2]C); 67.3
C-O: C=CC(CC)NC=C[O] + F[C](F)F; 65.5
C-N: C=C[CH]CC + [NH]C=COC(F)(F)F; 57.3

COC(=O)C1CCCC1C(=O)OC:

C-O: methoxy radical (C[O]) + COC(=O)C1CCCC1[C]=O; 100.2
C-H: [CH2]OC(=O)C1CCCC1C(=O)OC + hydrogen atom ([H]); 99.4
C-H: COC(=O)C1C[CH]CC1C(=O)OC + hydrogen atom ([H]); 97.7
C-H: COC(=O)C1[CH]CCC1C(=O)OC + hydrogen atom ([H]); 97.0
C-C: CO[C]=O + COC(=O)C1[CH]CCC1; 90.7
C-H: COC(=O)[C]1CCCC1C(=O)OC + hydrogen atom ([H]); 90.3
C-O: methyl radical ([CH3]) + COC(=O)C1CCCC1C([O])=O; 87.2